Computed bond dissociation enthalpy by substituent (isolated molecules, 298.15 K, ±2 kJ/mol):

substituent: molecule; product; bond dissociation enthalpy (kJ/mol)
methylthio: CSCNS(=O)(=O)c1cccc(N(C)C)c1; CSCNS(=O)(=O)c1[c]c(N(C)C)ccc1 + [H]; 472.1
acetoxy: CC(=O)OCNS(=O)(=O)c1cccc(N(C)C)c1; CC(=O)OCNS(=O)(=O)c1[c]c(N(C)C)ccc1 + [H]; 475.9
fluoro: CN(C)c1cccc(S(=O)(=O)NCF)c1; CN(C)c1[c]c(S(=O)(=O)NCF)ccc1 + [H]; 473.5
ethynyl: C#CCNS(=O)(=O)c1cccc(N(C)C)c1; C#CCNS(=O)(=O)c1[c]c(N(C)C)ccc1 + [H]; 471.7
hydroxy: CN(C)c1cccc(S(=O)(=O)NCO)c1; CN(C)c1[c]c(S(=O)(=O)NCO)ccc1 + [H]; 473.4
cyano: CN(C)c1cccc(S(=O)(=O)NCC#N)c1; CN(C)c1[c]c(S(=O)(=O)NCC#N)ccc1 + [H]; 472.4
methyl: CCNS(=O)(=O)c1cccc(N(C)C)c1; CCNS(=O)(=O)c1[c]c(N(C)C)ccc1 + [H]; 472.2
acetamido: CC(=O)NCNS(=O)(=O)c1cccc(N(C)C)c1; CC(=O)NCNS(=O)(=O)c1[c]c(N(C)C)ccc1 + [H]; 471.3
dimethylamino: CN(C)CNS(=O)(=O)c1cccc(N(C)C)c1; CN(C)CNS(=O)(=O)c1[c]c(N(C)C)ccc1 + [H]; 471.8
carboxy: CN(C)c1cccc(S(=O)(=O)NCC(=O)O)c1; CN(C)c1[c]c(S(=O)(=O)NCC(=O)O)ccc1 + [H]; 471.9
cyclopropyl: CN(C)c1cccc(S(=O)(=O)NCC2CC2)c1; CN(C)c1[c]c(S(=O)(=O)NCC2CC2)ccc1 + [H]; 471.9
formyl: CN(C)c1cccc(S(=O)(=O)NCC=O)c1; CN(C)c1[c]c(S(=O)(=O)NCC=O)ccc1 + [H]; 472.3

chloro: Cc1cccc(CCl)c1; Cc1c[c]cc(CCl)c1 + [H]; 471.6
allyl: C=CCCc1cccc(C)c1; C=CCCc1c[c]cc(C)c1 + [H]; 470.2
silyl: Cc1cccc(C[SiH3])c1; Cc1c[c]cc(C[SiH3])c1 + [H]; 470.3
propargyl: C#CCCc1cccc(C)c1; C#CCCc1c[c]cc(C)c1 + [H]; 470.4
hydroxy: Cc1cccc(CO)c1; Cc1c[c]cc(CO)c1 + [H]; 470.6
benzyl: Cc1cccc(CCc2ccccc2)c1; Cc1c[c]cc(CCc2ccccc2)c1 + [H]; 469.8
fluoromethyl: Cc1cccc(CCF)c1; Cc1c[c]cc(CCF)c1 + [H]; 470.8
methoxy: COCc1cccc(C)c1; COCc1c[c]cc(C)c1 + [H]; 470.3
H: Cc1cccc(C)c1; Cc1c[c]cc(C)c1 + [H]; 470.0
carboxymethyl: Cc1cccc(CCC(=O)O)c1; Cc1c[c]cc(CCC(=O)O)c1 + [H]; 470.3
phenoxy: Cc1cccc(COc2ccccc2)c1; Cc1c[c]cc(COc2ccccc2)c1 + [H]; 470.6
phenyl: Cc1cccc(Cc2ccccc2)c1; Cc1c[c]cc(Cc2ccccc2)c1 + [H]; 470.0